# Calculated enthalpies of homolysis (gas phase, 298.15 K, machine-learned potential, ±0.6 kcal/mol)

## Cc1ccc(N=CC=CS(C)(=O)=O)cc1

bond	radicals formed	enthalpy of homolysis (kcal/mol)
C-H	Cc1c[c]c(N=CC=CS(C)(=O)=O)cc1 + hydrogen atom, [H]	114.4
C-H	Cc1[c]cc(N=CC=CS(C)(=O)=O)cc1 + hydrogen atom, [H]	112.7
C-H	Cc1ccc(N=CC=[C]S(C)(=O)=O)cc1 + hydrogen atom, [H]	111.7
C-C	[CH]=Nc1ccc(C)cc1 + [CH]=CS(C)(=O)=O	104.4
C-H	[CH2]S(=O)(=O)C=CC=Nc1ccc(C)cc1 + hydrogen atom, [H]	103.9
C-C	methyl radical, [CH3] + CS(=O)(=O)C=CC=Nc1cc[c]cc1	103.8
C-H	Cc1ccc(N=C[C]=CS(C)(=O)=O)cc1 + hydrogen atom, [H]	101.9
C-N	Cc1cc[c]cc1 + CS(=O)(=O)C=CC=[N]	93.9
C-H	Cc1ccc(N=[C]C=CS(C)(=O)=O)cc1 + hydrogen atom, [H]	93.3
C-H	[CH2]c1ccc(N=CC=CS(C)(=O)=O)cc1 + hydrogen atom, [H]	88.2
C-S	[CH]=CC=Nc1ccc(C)cc1 + C[S](=O)=O	81.0
C-S	Cc1ccc(N=CC=C[S](=O)=O)cc1 + methyl radical, [CH3]	71.9

## CN(C)CC=Cc1cccc([N+](=O)[O-])c1

bond	radicals formed	enthalpy of homolysis (kcal/mol)
C-C	[CH]=CCN(C)C + O=[N+]([O-])c1c[c]ccc1	117.9
C-H	CN(C)CC=Cc1cc[c]c([N+](=O)[O-])c1 + hydrogen atom, [H]	115.9
C-H	CN(C)CC=Cc1[c]c([N+](=O)[O-])ccc1 + hydrogen atom, [H]	114.9
C-H	CN(C)CC=Cc1c[c]cc([N+](=O)[O-])c1 + hydrogen atom, [H]	113.4
C-H	CN(C)CC=Cc1[c]ccc([N+](=O)[O-])c1 + hydrogen atom, [H]	112.7
C-H	CN(C)C[C]=Cc1cccc([N+](=O)[O-])c1 + hydrogen atom, [H]	109.1
C-H	CN(C)CC=[C]c1cccc([N+](=O)[O-])c1 + hydrogen atom, [H]	104.6
C-C	[CH2]N(C)C + [CH]=Cc1cccc([N+](=O)[O-])c1	93.4
C-H	[CH2]N(C)CC=Cc1cccc([N+](=O)[O-])c1 + hydrogen atom, [H]	92.9
C-N	methyl radical, [CH3] + C[N]CC=Cc1cccc([N+](=O)[O-])c1	78.9
C-H	CN(C)[CH]C=Cc1cccc([N+](=O)[O-])c1 + hydrogen atom, [H]	77.2
C-N	CN(C)CC=Cc1c[c]ccc1 + O=[N+][O-]	73.6
C-N	C[N]C + [CH2]C=Cc1cccc([N+](=O)[O-])c1	61.1

## CC(=O)OCNC(=O)NCN

bond	radicals formed	enthalpy of homolysis (kcal/mol)
N-H	CC(=O)OC[N]C(=O)NCN + hydrogen atom, [H]	103.9
N-H	CC(=O)OCNC(=O)[N]CN + hydrogen atom, [H]	102.1
N-H	CC(=O)OCNC(=O)NC[NH] + hydrogen atom, [H]	100.1
C-O	acetyl radical, C[C]=O + NCNC(=O)NC[O]	99.3
C-H	[CH2]C(=O)OCNC(=O)NCN + hydrogen atom, [H]	98.7
C-H	CC(=O)O[CH]NC(=O)NCN + hydrogen atom, [H]	97.5
C-N	CC(=O)OC[NH] + NCN[C]=O	95.3
C-C	methyl radical, [CH3] + NCNC(=O)NCO[C]=O	94.6
C-N	CC(=O)OCN[C]=O + [NH]CN	94.1
C-N	[CH2]OC(C)=O + [NH]C(=O)NCN	92.9
C-H	CC(=O)OCNC(=O)N[CH]N + hydrogen atom, [H]	92.3
C-N	CC(=O)OCNC([NH])=O + [CH2]N	86.9
C-O	CC([O])=O + [CH2]NC(=O)NCN	85.4
C-N	[CH2]NC(=O)NCOC(C)=O + amino radical, [NH2]	81.7